Calculated geometry and vibrations (gas phase, Å, at the energy minimum):

CS(=O)(=O)[C@@H](C=O)/C=C\C1CC1, C8H12O3S

24
CS(=O)(=O)[C@@H](C=O)/C=C\C1CC1
H 0.0819 2.9044 -0.1659
H 2.0701 2.8668 -1.6626
H 0.6690 -2.8863 0.2587
O -2.6213 -1.7502 0.7154
O -1.1671 -1.4946 -1.2810
S -1.3135 -1.6264 0.1370
H 1.5702 -0.5827 1.3824
C -0.0528 2.4940 -1.1562
H -1.0883 0.6270 0.4536
H 0.9934 2.6374 -3.1147
H -1.0217 2.6649 -1.5997
C 1.1472 2.4698 -2.0604
O -0.1184 -0.6857 3.2306
H 0.1090 0.5219 -2.1268
H -0.3050 -3.0016 1.7646
C -0.8892 -0.2708 2.4015
C -0.3274 -2.9848 0.6783
H -1.9064 0.0471 2.6673
C -0.5399 -0.1940 0.9237
C 0.6449 1.1892 -1.4660
H 2.5210 0.5255 -0.5142
C 1.4419 0.5143 -0.4090
H -0.8228 -3.8721 0.2910
C 0.9253 -0.1128 0.6524

Harmonic vibrations (cm^-1): 21, 49, 59, 73, 118, 147, 191, 203, 228, 274, 284, 317, 344, 392, 441, 482, 542, 598, 681, 724, 750, 782, 806, 835, 846, 920, 959, 968, 977, 985, 1001, 1021, 1053, 1082, 1110, 1139, 1156, 1162, 1206, 1224, 1229, 1250, 1288, 1353, 1363, 1378, 1414, 1444, 1457, 1465, 1474, 1514, 1690, 1769, 3006, 3062, 3064, 3140, 3146, 3151, 3170, 3175, 3182, 3194, 3230, 3243
Zero-point energy: 5.208 eV
Entropy at 298.15 K (vibrations below 60 cm^-1 counted as 60): 478.9 J/(mol K)
Rotational constants (GHz): 1.265, 0.581, 0.491

CS(=O)(=O)[C@@H](C=O)/C=C/C=O, C6H8O4S

19
CS(=O)(=O)[C@@H](C=O)/C=C/C=O
C 1.1810 -1.2654 -1.0211
C -1.0695 0.1342 1.9099
H 3.1480 -1.2824 -0.0733
O 0.4856 2.6547 0.1688
C 0.8859 -0.0587 -0.5261
O -1.9398 -1.3574 -0.0396
C -0.3342 2.1483 -0.5551
H -1.1001 2.7421 -1.0705
H 0.4939 -1.8267 -1.6411
H -0.8098 0.4300 -1.7652
H -1.8853 -0.1276 2.5798
S -1.7396 0.0202 0.2835
H -0.2536 -0.5759 2.0049
C 2.4790 -1.8854 -0.7138
C -0.4039 0.6455 -0.7742
O -2.8127 0.9622 0.1574
H -0.7390 1.1537 2.0906
H 1.5984 0.4621 0.1043
O 2.8157 -2.9736 -1.1189

Harmonic vibrations (cm^-1): 41, 59, 72, 112, 130, 154, 189, 222, 242, 271, 303, 329, 366, 442, 492, 523, 546, 660, 741, 777, 852, 940, 971, 978, 1005, 1012, 1023, 1123, 1155, 1160, 1215, 1235, 1314, 1333, 1355, 1385, 1415, 1420, 1457, 1464, 1685, 1755, 1771, 2929, 3018, 3063, 3073, 3163, 3170, 3180, 3191
Zero-point energy: 3.749 eV
Entropy at 298.15 K (vibrations below 60 cm^-1 counted as 60): 460.9 J/(mol K)
Rotational constants (GHz): 1.468, 0.614, 0.497

CS(=O)(=O)[C@@H](C=O)/C=C\C=O, C6H8O4S

19
CS(=O)(=O)[C@@H](C=O)/C=C\C=O
H -0.6653 -1.7908 -1.0234
H -0.6855 1.0257 0.5042
H 2.1897 0.1293 -0.1504
H 0.2518 1.0932 2.8821
O 0.8417 -1.9998 1.3098
O -1.1770 -0.9951 2.3542
S -0.3207 -1.1676 1.2177
C 0.8703 1.1092 1.9747
C 0.9063 0.7474 -1.6811
H -0.3717 1.6740 -3.1877
C -0.3968 1.2181 -2.1856
O -1.4508 1.1313 -1.5874
H -2.1090 -1.0061 -0.3027
C 0.2323 0.4839 0.7382
O 1.9670 1.6043 1.9501
H 1.7041 0.7075 -2.4113
C -1.2972 -1.7087 -0.1442
H -1.6724 -2.6864 0.1503
C 1.1832 0.4304 -0.4075

Harmonic vibrations (cm^-1): 48, 61, 90, 106, 163, 177, 199, 207, 214, 291, 314, 353, 383, 436, 498, 530, 638, 674, 770, 786, 850, 909, 949, 968, 979, 1015, 1025, 1038, 1112, 1181, 1208, 1254, 1273, 1356, 1377, 1408, 1428, 1449, 1452, 1462, 1665, 1744, 1773, 2969, 3015, 3066, 3087, 3171, 3178, 3189, 3200
Zero-point energy: 3.762 eV
Entropy at 298.15 K (vibrations below 60 cm^-1 counted as 60): 453.6 J/(mol K)
Rotational constants (GHz): 1.210, 0.881, 0.643

CS(=O)(=O)[C@@H](C=O)/C=C/CN, C6H11NO3S

22
CS(=O)(=O)[C@@H](C=O)/C=C/CN
H 1.0920 0.5335 -0.5056
C -1.1081 1.5647 1.5836
C 2.0126 -2.0252 0.0603
C 0.6418 -1.5154 -0.2871
H -2.0053 1.6654 -2.2659
O -2.1885 -0.7824 1.2728
H -0.2134 1.0465 1.9151
H 2.9251 -0.3609 0.8156
H 3.1927 -0.5815 -0.7731
C -1.0442 0.2084 -0.8789
H -1.6211 -0.5628 -1.3952
C 0.3384 -0.2428 -0.5392
S -2.0688 0.4693 0.5897
H 2.2792 -2.8053 -0.6562
C -1.0908 1.4982 -1.6812
H -0.1454 -2.2628 -0.3210
O -3.2435 1.1644 0.1457
H 1.9562 -2.5283 1.0281
H -1.7426 1.8175 2.4297
O -0.1988 2.3095 -1.6549
H -0.8664 2.4540 1.0075
N 3.0988 -1.0643 0.1104

Harmonic vibrations (cm^-1): 43, 57, 68, 69, 123, 186, 206, 214, 223, 258, 293, 307, 327, 359, 426, 451, 519, 611, 666, 718, 758, 810, 856, 924, 942, 954, 973, 978, 1008, 1014, 1137, 1153, 1165, 1184, 1220, 1246, 1321, 1348, 1353, 1376, 1390, 1393, 1417, 1457, 1464, 1481, 1667, 1716, 1769, 3008, 3036, 3064, 3068, 3070, 3144, 3170, 3180, 3183, 3507, 3593
Zero-point energy: 4.750 eV
Entropy at 298.15 K (vibrations below 60 cm^-1 counted as 60): 473.1 J/(mol K)
Rotational constants (GHz): 1.415, 0.631, 0.520

CS(=O)(=O)[C@@H](C=O)/C=C\CN, C6H11NO3S

22
CS(=O)(=O)[C@@H](C=O)/C=C\CN
O -0.5193 0.4575 1.9500
H 1.9924 -0.6251 1.5332
H -2.2151 -0.0642 0.7306
H -0.7732 1.0408 -0.7314
O 2.2673 1.2015 -1.7780
H -3.4965 -0.3397 -0.2375
C 0.2569 0.7242 -0.5564
H -0.1375 -2.6950 -1.0219
H 2.2454 0.7753 2.6169
H 2.8051 0.8561 0.9206
N -2.4868 -0.3150 -0.2136
C 1.2188 1.6044 -1.3383
H -2.1837 -2.3941 0.2141
C 0.4475 -0.7356 -0.8136
H 1.4654 -1.0204 -1.0469
C -1.9619 -1.6333 -0.5457
H -2.4561 -1.9742 -1.4589
C -0.4865 -1.6913 -0.8019
O 0.5745 2.5749 1.2574
C 2.0522 0.4570 1.5952
S 0.4815 1.1447 1.1832
H 0.9095 2.6516 -1.4570

Harmonic vibrations (cm^-1): 55, 60, 70, 124, 162, 186, 196, 218, 236, 306, 312, 335, 368, 390, 447, 458, 525, 644, 670, 743, 745, 813, 870, 914, 949, 971, 979, 1002, 1016, 1035, 1089, 1145, 1160, 1206, 1248, 1265, 1294, 1351, 1354, 1364, 1413, 1435, 1451, 1457, 1466, 1495, 1666, 1716, 1768, 2972, 3007, 3046, 3064, 3074, 3142, 3170, 3180, 3182, 3490, 3587
Zero-point energy: 4.777 eV
Entropy at 298.15 K (vibrations below 60 cm^-1 counted as 60): 459.7 J/(mol K)
Rotational constants (GHz): 1.267, 0.828, 0.642

CS(=O)(=O)[C@@H](C=O)/C=C\Cc1ccccc1, C12H14O3S

30
CS(=O)(=O)[C@@H](C=O)/C=C\Cc1ccccc1
C -1.4500 -0.8946 1.9189
H 1.8986 -0.1437 -3.6111
H -1.8355 2.9407 2.0283
H 1.2843 -1.2663 2.5993
H 2.9702 -0.4535 -2.2023
O 0.5025 2.0300 -2.4595
H 1.7279 -2.5794 0.7226
H 1.7995 0.0811 1.6043
C -0.4675 1.2960 1.8783
C -2.7129 -0.3297 2.0409
C 1.0543 -0.7114 1.6886
H 3.0788 1.0944 -3.0923
O 1.9203 1.4721 -0.4994
C 0.0999 -0.2628 -1.2770
H 1.0044 -2.2369 -1.4774
C -2.8579 1.0547 2.0814
H -1.3436 -1.9713 1.8793
C 2.4192 0.2946 -2.7637
C 0.8089 -1.4649 -0.7446
H 0.4056 1.9283 1.7878
H -3.5837 -0.9673 2.1051
H -0.5296 0.2292 -0.5312
C -1.7323 1.8652 2.0018
C -0.3132 -0.0881 1.8338
C 1.2096 -1.6499 0.5181
O -0.5312 -1.4897 -3.2401
S 1.2458 1.0676 -1.6974
H -3.8402 1.4953 2.1757
C -0.7273 -0.5410 -2.5221
H -1.5051 0.2013 -2.7459

Harmonic vibrations (cm^-1): 28, 42, 50, 63, 71, 96, 150, 177, 191, 205, 232, 273, 304, 314, 334, 377, 411, 433, 460, 484, 517, 550, 618, 628, 690, 712, 715, 742, 753, 809, 841, 864, 916, 932, 952, 967, 976, 986, 991, 1007, 1009, 1019, 1027, 1051, 1101, 1121, 1156, 1173, 1201, 1218, 1220, 1233, 1260, 1300, 1329, 1353, 1356, 1370, 1374, 1412, 1435, 1457, 1465, 1477, 1490, 1533, 1631, 1653, 1695, 1769, 3009, 3046, 3063, 3066, 3090, 3154, 3169, 3171, 3181, 3182, 3186, 3189, 3198, 3208
Zero-point energy: 6.488 eV
Entropy at 298.15 K (vibrations below 60 cm^-1 counted as 60): 531.8 J/(mol K)
Rotational constants (GHz): 0.753, 0.347, 0.335